Conformers, calculated (isolated molecules, atoms numbered as in the SMILES, hydrogens last, ±0.1 kcal/mol)

c1cc2c(c(/N=N/c3cnns3)c1)NCOC2:

conformer,shape,energy above the lowest (kcal/mol)
1,C4-C5-N6-N7 -2°; N6-N7-C8-C9 -179°; hydrogen bond N14-H···N7 1.94 Å,0.00
2,C4-C5-N6-N7 -178°; N6-N7-C8-C9 -180°,1.84
3,C4-C5-N6-N7 -178°; N6-N7-C8-C9 16°,4.82

Cc1ccc(C2CC2)nn1:

conformer,shape,energy above the lowest (kcal/mol)
1,C4-C5-C6-C7 -146°,0.00
2,C4-C5-C6-C7 35°,1.12

C#C[C@@H]1CC[C@@H](CNC(=O)Oc2cccc3ncsc23)C[C@H]1F:

conformer,shape,energy above the lowest (kcal/mol)
1,C5-C6-C7-N8 51°; C6-C7-N8-C9 -98°; C7-N8-C9-O10 -8°; N8-C9-O11-C12 -180°; C9-O11-C12-C13 69°; C2 on C3 axial; C7 on C6 axial; F23 on C22 axial,0.00
2,C5-C6-C7-N8 178°; C6-C7-N8-C9 79°; C7-N8-C9-O10 178°; N8-C9-O11-C12 178°; C9-O11-C12-C13 27°; C2 on C3 axial; C7 on C6 axial; F23 on C22 axial,0.21
3,C5-C6-C7-N8 -66°; C6-C7-N8-C9 -175°; C7-N8-C9-O10 7°; N8-C9-O11-C12 -177°; C9-O11-C12-C13 -105°; C2 on C3 axial; C7 on C6 axial; F23 on C22 axial,1.36
4,C5-C6-C7-N8 69°; C6-C7-N8-C9 97°; C7-N8-C9-O10 6°; N8-C9-O11-C12 178°; C9-O11-C12-C13 -90°; C2 on C3 axial; C7 on C6 axial; F23 on C22 axial,2.33
5,C5-C6-C7-N8 -179°; C6-C7-N8-C9 77°; C7-N8-C9-O10 8°; N8-C9-O11-C12 -177°; C9-O11-C12-C13 48°,3.73